Computed positions (pm), relaxed molecules. Atoms in no particular order

atom x y z
C1 33.4 203.2 128.1
C2 -170.6 187.1 -0.2
H3 -238.7 126.1 -57.8
H4 13.9 -472.4 -314.4
Cl5 219.1 -160.0 -194.5
C6 7.7 338.8 148.6
C7 68.5 -224.5 -121.5
H8 164.8 -18.0 38.0
C9 -105.5 398.7 95.7
O10 15.2 -378.4 -292.6
H11 -18.1 -260.3 68.5
O12 82.3 -463.6 -96.3
H13 -124.4 503.8 112.0
H14 77.7 397.1 206.8
H15 122.3 158.9 170.2
C16 -56.3 127.6 53.2
H17 -12.6 -166.5 -164.5
C18 71.6 -212.3 29.3
C19 -194.7 321.8 21.0
H20 -283.4 367.1 -20.9
C21 75.9 -68.7 76.1
H22 157.6 -266.6 68.3
C23 57.2 -368.8 -165.6
O24 -41.1 -5.3 26.9
H25 77.6 -64.9 185.4

Bonds of each atom but hydrogen, with their lengths:
C1: C6 139.5, H15 107.9, C16 139.2
C2: H3 108.1, C16 139.5, C19 138.5
Cl5: C7 179.4
C6: C1 139.5, C9 138.6, H14 108.1
C7: Cl5 179.4, H17 108.6, C18 151.3, C23 151.3
C9: C6 138.6, H13 108.0, C19 139.5
O10: H4 96.5, C23 134.1
O12: C23 120.1
C16: C1 139.2, C2 139.5, O24 136.3
C18: C7 151.3, H11 109.0, C21 151.1, H22 108.9
C19: C2 138.5, C9 139.5, H20 108.1
C21: H8 109.2, C18 151.1, O24 141.9, H25 109.4
C23: C7 151.3, O10 134.1, O12 120.1
O24: C16 136.3, C21 141.9

Double bond: O12=C23
Aromatic bonds: C1:C6, C1:C16, C2:C16, C2:C19, C6:C9, C9:C19

SMILES: O=C(O)[C@H](Cl)CCOc1ccccc1

Atoms in the order of the SMILES: O12, C23, O10, C7, Cl5, C18, C21, O24, C16, C2, C19, C9, C6, C1

---

atom x y z
H1 -58.9 273.4 136.2
O2 -10.7 214.7 194.9
H3 -14.9 20.7 250.5
H4 -110.0 -65.1 37.3
H5 123.4 123.8 -11.8
H6 21.3 27.7 -219.9
C7 37.3 -171.9 -159.3
C8 79.6 24.0 -12.6
H9 -174.1 88.5 213.7
C10 83.5 -33.3 -154.4
H11 -34.8 -386.9 -162.0
H12 185.3 -28.4 -193.0
C13 -1.2 -286.2 -159.6
C14 -69.3 86.7 183.1
C15 -60.7 32.2 42.4
H16 139.0 -38.8 54.1
F17 -134.8 119.0 -39.6

Bonds of each atom but hydrogen, with their lengths:
O2: H1 96.0, C14 141.3
C7: C10 146.2, C13 120.6
C8: H5 109.0, C10 153.0, C15 150.9, H16 109.2
C10: H6 109.0, C7 146.2, C8 153.0, H12 109.0
C13: C7 120.6, H11 106.2
C14: O2 141.3, H3 108.9, H9 109.2, C15 151.1
C15: H4 109.2, C8 150.9, C14 151.1, F17 140.5
F17: C15 140.5

Triple bond: C7#C13

SMILES: C#CCC[C@H](F)CO

Atoms in the order of the SMILES: C13, C7, C10, C8, C15, F17, C14, O2

---

atom x y z
C1 29.7 172.2 -70.3
C2 6.1 -129.8 3.4
C3 22.7 290.4 -143.0
N4 -120.0 -397.6 224.8
H5 90.4 -111.7 -61.9
C6 -203.3 -61.3 97.3
H7 414.8 -35.5 -117.8
H8 74.0 -325.7 57.9
H9 -298.0 -200.9 229.3
H10 -67.8 -473.5 184.4
H11 417.4 100.5 -3.4
H12 214.4 224.8 22.1
C13 160.1 134.2 -7.1
H14 -213.7 -426.1 248.1
H15 -105.7 422.3 -255.6
H16 143.4 74.3 83.0
C17 -212.7 -181.5 165.5
H18 -282.1 12.1 106.1
C19 -97.6 331.2 -198.1
H20 112.1 350.4 -155.1
C21 -209.2 252.0 -174.7
C22 -3.6 -251.2 70.2
C23 358.3 16.5 -41.0
C24 -88.1 96.3 -56.2
H25 338.2 -52.0 42.0
C26 -93.2 -32.6 16.3
O27 238.3 61.0 -100.1
H28 -306.3 281.1 -212.8
C29 -112.9 -278.4 152.5
N30 -205.7 138.2 -105.8

Bonds of each atom but hydrogen, with their lengths:
C1: C3 138.9, C13 149.8, C24 140.8
C2: H5 108.2, C22 138.9, C26 139.6
C3: C1 138.9, C19 138.5, H20 108.3
N4: H10 100.6, H14 100.7, C29 139.6
C6: C17 138.5, H18 108.0, C26 139.7
C13: C1 149.8, H12 109.6, H16 109.5, O27 141.9
C17: C6 138.5, H9 108.3, C29 139.7
C19: C3 138.5, H15 108.0, C21 138.8
C21: C19 138.8, H28 108.3, N30 133.1
C22: C2 138.9, H8 108.3, C29 139.5
C23: H7 108.6, H11 109.4, H25 109.5, O27 141.0
C24: C1 140.8, C26 148.0, N30 134.3
C26: C2 139.6, C6 139.7, C24 148.0
O27: C13 141.9, C23 141.0
C29: N4 139.6, C17 139.7, C22 139.5
N30: C21 133.1, C24 134.3

Aromatic bonds: C1:C3, C1:C24, C2:C22, C2:C26, C3:C19, C6:C17, C6:C26, C17:C29, C19:C21, C21:N30, C22:C29, C24:N30

SMILES: COCc1cccnc1-c1ccc(N)cc1

Atoms in the order of the SMILES: C23, O27, C13, C1, C3, C19, C21, N30, C24, C26, C6, C17, C29, N4, C22, C2

---

atom x y z
C1 -165.3 114.7 -2.6
C2 -17.4 138.8 -14.5
O3 -35.6 -144.5 61.2
H4 327.3 -93.4 -16.9
C5 -222.9 63.3 -135.7
H6 -142.3 -120.3 -101.4
H7 382.3 -222.7 102.1
O8 287.1 -53.1 187.5
C9 182.8 -139.8 144.0
N10 -191.1 -62.7 -168.4
H11 -185.5 40.0 74.5
C12 66.6 -78.3 72.8
O13 -292.1 137.8 -203.2
H14 -229.9 -101.7 -252.2
C15 314.9 -141.2 79.5
H16 184.9 94.9 13.9
H17 -281.0 257.5 -49.8
H18 6.1 238.3 -50.2
C19 83.7 57.3 19.2
O20 -228.9 235.5 29.0
H21 156.3 -220.1 211.5

Bonds of each atom but hydrogen, with their lengths:
C1: C2 150.3, C5 153.9, H11 109.2, O20 140.1
C2: C1 150.3, H18 108.3, C19 134.2
O3: C12 122.3
C5: C1 153.9, N10 134.0, O13 122.0
O8: C9 142.4, C15 142.1
C9: O8 142.4, C12 149.5, C15 147.0, H21 108.2
N10: C5 134.0, H6 100.9, H14 100.2
C12: O3 122.3, C9 149.5, C19 146.8
O13: C5 122.0
C15: H4 108.3, H7 108.1, O8 142.1, C9 147.0
C19: C2 134.2, C12 146.8, H16 108.1
O20: C1 140.1, H17 97.0

Double bonds: C2=C19, O3=C12, C5=O13

SMILES: NC(=O)[C@H](O)/C=C\C(=O)[C@H]1CO1

Atoms in the order of the SMILES: N10, C5, O13, C1, O20, C2, C19, C12, O3, C9, C15, O8